Calculated proton affinities of C=CNC(C=C)S(C)(=O)=O (gas phase, 298.15 K, machine-learned potential, ±0.5 kcal/mol):

{"ion_formed": "C=C[NH2+]C(C=C)S(C)(=O)=O", "atom": "N", "proton_affinity_kcal_per_mol": 210.7}
{"ion_formed": "C=CNC(C=C)S(C)(=O)=[OH+]", "atom": "O", "proton_affinity_kcal_per_mol": 199.7}